Enthalpies of isomers of C7H5F3N4O3 (calculated, gas phase, 298.15 K, from a machine-learned potential, ±3 kJ/mol)

isomer                                enthalpy above the lowest of these (kJ/mol)
NC(=O)c1ncnc(C(=O)COC(F)(F)F)n1       0
C[C@@H](C#N)n1nc(C(=O)O)nc1OC(F)(F)F  43